# Proton affinity by substituent, computed (isolated molecules, 298.15 K, machine-learned potential, ±1.9 kJ/mol)

| substituent | molecule | product | proton affinity (kJ/mol) |
| --- | --- | --- | --- |
| bromo | C=Cc1cc(Br)[nH]n1 | C=Cc1cc(Br)[nH][nH+]1 | 893 |
| carboxy | C=Cc1cc(C(=O)O)[nH]n1 | C=Cc1cc(C(=O)O)[nH][nH+]1 | 885 |
| dimethylamino | C=Cc1cc(N(C)C)[nH]n1 | C=Cc1cc(N(C)C)[nH][nH+]1 | 964 |
| aminomethyl | C=Cc1cc(CN)[nH]n1 | C=Cc1cc(CN)[nH][nH+]1 | 944 |
| methylthio | C=Cc1cc(SC)[nH]n1 | C=Cc1cc(SC)[nH][nH+]1 | 922 |
| H | C=Cc1cc[nH]n1 | C=Cc1cc[nH][nH+]1 | 907 |
| hydroxymethyl | C=Cc1cc(CO)[nH]n1 | C=Cc1cc(CO)[nH][nH+]1 | 933 |
| acetyl | C=Cc1cc(C(C)=O)[nH]n1 | C=Cc1cc(C(C)=O)[nH][nH+]1 | 894 |
| formyl | C=Cc1cc(C=O)[nH]n1 | C=Cc1cc(C=O)[nH][nH+]1 | 879 |
| cyclopropyl | C=Cc1cc(C2CC2)[nH]n1 | C=Cc1cc(C2CC2)[nH][nH+]1 | 936 |
| methoxy | C=Cc1cc(OC)[nH]n1 | C=Cc1cc(OC)[nH][nH+]1 | 932 |
| fluoro | C=Cc1cc(F)[nH]n1 | C=Cc1cc(F)[nH][nH+]1 | 888 |
| mercapto | C=Cc1cc(S)[nH]n1 | C=Cc1cc(S)[nH][nH+]1 | 904 |
| isopropyl | C=Cc1cc(C(C)C)[nH]n1 | C=Cc1cc(C(C)C)[nH][nH+]1 | 934 |
| acetoxy | C=Cc1cc(OC(C)=O)[nH]n1 | C=Cc1cc(OC(C)=O)[nH][nH+]1 | 929 |
| hydroxy | C=Cc1cc(O)[nH]n1 | C=Cc1cc(O)[nH][nH+]1 | 921 |
| nitro | C=Cc1cc([N+](=O)[O-])[nH]n1 | C=Cc1cc([N+](=O)[O-])[nH][nH+]1 | 845 |
| methoxycarbonyl | C=Cc1cc(C(=O)OC)[nH]n1 | C=Cc1cc(C(=O)OC)[nH][nH+]1 | 898 |
| ethyl | C=Cc1cc(CC)[nH]n1 | C=Cc1cc(CC)[nH][nH+]1 | 930 |
| methylsulfonyl | C=Cc1cc(S(C)(=O)=O)[nH]n1 | C=Cc1cc(S(C)(=O)=O)[nH][nH+]1 | 875 |
| trifluoromethyl | C=Cc1cc(C(F)(F)F)[nH]n1 | C=Cc1cc(C(F)(F)F)[nH][nH+]1 | 869 |
| cyano | C=Cc1cc(C#N)[nH]n1 | C=Cc1cc(C#N)[nH][nH+]1 | 851 |
| benzyl | C=Cc1cc(Cc2ccccc2)[nH]n1 | C=Cc1cc(Cc2ccccc2)[nH][nH+]1 | 943 |
| chloro | C=Cc1cc(Cl)[nH]n1 | C=Cc1cc(Cl)[nH][nH+]1 | 891 |
| phenyl | C=Cc1cc(-c2ccccc2)[nH]n1 | C=Cc1cc(-c2ccccc2)[nH][nH+]1 | 931 |
| amino | C=Cc1cc(N)[nH]n1 | C=Cc1cc(N)[nH][nH+]1 | 943 |
| methyl | C=Cc1cc(C)[nH]n1 | C=Cc1cc(C)[nH][nH+]1 | 926 |
| tert-butyl | C=Cc1cc(C(C)(C)C)[nH]n1 | C=Cc1cc(C(C)(C)C)[nH][nH+]1 | 938 |
| ethynyl | C#Cc1cc(C=C)n[nH]1 | C#Cc1cc(C=C)[nH+][nH]1 | 901 |
| carbamoyl | C=Cc1cc(C(N)=O)[nH]n1 | C=Cc1cc(C(N)=O)[nH][nH+]1 | 899 |